Conformers, computed (isolated molecules, atoms numbered as in the SMILES, hydrogens last, machine-learned potential, ±0.1 kcal/mol)

C=CO[C@@H](F)/C=C/C(C)(C)C

{"conformer": "1", "shape": "C1-C2-O3-C4 -12°; C2-O3-C4-F5 73°; O3-C4-C6-C7 127°; C6-C7-C8-C9 -1°", "energy_above_the_lowest_kcal_per_mol": 0.00}
{"conformer": "2", "shape": "C1-C2-O3-C4 -178°; C2-O3-C4-F5 69°; O3-C4-C6-C7 127°; C6-C7-C8-C9 -1°", "energy_above_the_lowest_kcal_per_mol": 0.62}
{"conformer": "3", "shape": "C1-C2-O3-C4 -12°; C2-O3-C4-F5 73°; O3-C4-C6-C7 10°; C6-C7-C8-C9 -1°", "energy_above_the_lowest_kcal_per_mol": 0.66}
{"conformer": "4", "shape": "C1-C2-O3-C4 -174°; C2-O3-C4-F5 72°; O3-C4-C6-C7 9°; C6-C7-C8-C9 -1°", "energy_above_the_lowest_kcal_per_mol": 1.16}
{"conformer": "5", "shape": "C1-C2-O3-C4 -175°; C2-O3-C4-F5 71°; O3-C4-C6-C7 -130°; C6-C7-C8-C9 119°", "energy_above_the_lowest_kcal_per_mol": 1.23}

C=CO[C@@H](F)/C=C\C(C)(C)C

{"conformer": "1", "shape": "C1-C2-O3-C4 -11°; C2-O3-C4-F5 73°; O3-C4-C6-C7 167°; C6-C7-C8-C9 107°", "energy_above_the_lowest_kcal_per_mol": 0.00}
{"conformer": "2", "shape": "C1-C2-O3-C4 -11°; C2-O3-C4-F5 74°; O3-C4-C6-C7 81°; C6-C7-C8-C9 13°", "energy_above_the_lowest_kcal_per_mol": 0.15}
{"conformer": "3", "shape": "C1-C2-O3-C4 -176°; C2-O3-C4-F5 71°; O3-C4-C6-C7 163°; C6-C7-C8-C9 112°", "energy_above_the_lowest_kcal_per_mol": 0.67}
{"conformer": "4", "shape": "C1-C2-O3-C4 179°; C2-O3-C4-F5 71°; O3-C4-C6-C7 72°; C6-C7-C8-C9 143°", "energy_above_the_lowest_kcal_per_mol": 0.72}
{"conformer": "5", "shape": "C1-C2-O3-C4 -174°; C2-O3-C4-F5 71°; O3-C4-C6-C7 81°; C6-C7-C8-C9 134°", "energy_above_the_lowest_kcal_per_mol": 0.77}

C=CO[C@@H](F)/C=C/C=O

{"conformer": "1", "shape": "C1-C2-O3-C4 -13°; C2-O3-C4-F5 75°; O3-C4-C6-C7 127°; C6-C7-C8-O9 180°", "energy_above_the_lowest_kcal_per_mol": 0.00}
{"conformer": "2", "shape": "C1-C2-O3-C4 -176°; C2-O3-C4-F5 73°; O3-C4-C6-C7 126°; C6-C7-C8-O9 179°", "energy_above_the_lowest_kcal_per_mol": 0.72}
{"conformer": "3", "shape": "C1-C2-O3-C4 -174°; C2-O3-C4-F5 73°; O3-C4-C6-C7 12°; C6-C7-C8-O9 -180°", "energy_above_the_lowest_kcal_per_mol": 0.81}
{"conformer": "4", "shape": "C1-C2-O3-C4 -169°; C2-O3-C4-F5 -60°; O3-C4-C6-C7 19°; C6-C7-C8-O9 -179°", "energy_above_the_lowest_kcal_per_mol": 1.74}
{"conformer": "5", "shape": "C1-C2-O3-C4 -13°; C2-O3-C4-F5 75°; O3-C4-C6-C7 9°; C6-C7-C8-O9 -5°", "energy_above_the_lowest_kcal_per_mol": 1.79}

C=CO[C@@H](F)/C=C/CC(C)=O

{"conformer": "1", "shape": "C1-C2-O3-C4 -12°; C2-O3-C4-F5 74°; O3-C4-C6-C7 127°; C6-C7-C8-C9 130°; C7-C8-C9-C10 -167°", "energy_above_the_lowest_kcal_per_mol": 0.00}
{"conformer": "2", "shape": "C1-C2-O3-C4 177°; C2-O3-C4-F5 70°; O3-C4-C6-C7 122°; C6-C7-C8-C9 -134°; C7-C8-C9-C10 165°", "energy_above_the_lowest_kcal_per_mol": 0.71}
{"conformer": "3", "shape": "C1-C2-O3-C4 -177°; C2-O3-C4-F5 71°; O3-C4-C6-C7 125°; C6-C7-C8-C9 112°; C7-C8-C9-C10 -85°", "energy_above_the_lowest_kcal_per_mol": 0.87}
{"conformer": "4", "shape": "C1-C2-O3-C4 -12°; C2-O3-C4-F5 74°; O3-C4-C6-C7 -124°; C6-C7-C8-C9 -14°; C7-C8-C9-C10 -82°", "energy_above_the_lowest_kcal_per_mol": 1.33}
{"conformer": "5", "shape": "C1-C2-O3-C4 -12°; C2-O3-C4-F5 74°; O3-C4-C6-C7 9°; C6-C7-C8-C9 15°; C7-C8-C9-C10 82°", "energy_above_the_lowest_kcal_per_mol": 1.37}

C=CO[C@@H](F)/C=C\CC(C)=O

{"conformer": "1", "shape": "C1-C2-O3-C4 -169°; C2-O3-C4-F5 78°; O3-C4-C6-C7 38°; C6-C7-C8-C9 50°; C7-C8-C9-C10 -170°", "energy_above_the_lowest_kcal_per_mol": 0.00}
{"conformer": "2", "shape": "C1-C2-O3-C4 -13°; C2-O3-C4-F5 74°; O3-C4-C6-C7 157°; C6-C7-C8-C9 114°; C7-C8-C9-C10 -88°", "energy_above_the_lowest_kcal_per_mol": 0.24}
{"conformer": "3", "shape": "C1-C2-O3-C4 -12°; C2-O3-C4-F5 74°; O3-C4-C6-C7 141°; C6-C7-C8-C9 -141°; C7-C8-C9-C10 167°", "energy_above_the_lowest_kcal_per_mol": 0.81}
{"conformer": "4", "shape": "C1-C2-O3-C4 -177°; C2-O3-C4-F5 71°; O3-C4-C6-C7 81°; C6-C7-C8-C9 -113°; C7-C8-C9-C10 91°", "energy_above_the_lowest_kcal_per_mol": 0.90}
{"conformer": "5", "shape": "C1-C2-O3-C4 -10°; C2-O3-C4-F5 75°; O3-C4-C6-C7 128°; C6-C7-C8-C9 74°; C7-C8-C9-C10 71°", "energy_above_the_lowest_kcal_per_mol": 1.04}

C=CO[C@@H](F)/C=C/CCO

{"conformer": "1", "shape": "C1-C2-O3-C4 -11°; C2-O3-C4-F5 74°; O3-C4-C6-C7 126°; C6-C7-C8-C9 106°; C7-C8-C9-O10 -65°", "energy_above_the_lowest_kcal_per_mol": 0.00}
{"conformer": "2", "shape": "C1-C2-O3-C4 -12°; C2-O3-C4-F5 74°; O3-C4-C6-C7 12°; C6-C7-C8-C9 108°; C7-C8-C9-O10 -65°", "energy_above_the_lowest_kcal_per_mol": 0.31}
{"conformer": "3", "shape": "C1-C2-O3-C4 -177°; C2-O3-C4-F5 71°; O3-C4-C6-C7 130°; C6-C7-C8-C9 -106°; C7-C8-C9-O10 65°", "energy_above_the_lowest_kcal_per_mol": 0.66}
{"conformer": "4", "shape": "C1-C2-O3-C4 -12°; C2-O3-C4-F5 74°; O3-C4-C6-C7 126°; C6-C7-C8-C9 120°; C7-C8-C9-O10 63°", "energy_above_the_lowest_kcal_per_mol": 0.74}
{"conformer": "5", "shape": "C1-C2-O3-C4 179°; C2-O3-C4-F5 72°; O3-C4-C6-C7 6°; C6-C7-C8-C9 102°; C7-C8-C9-O10 -65°", "energy_above_the_lowest_kcal_per_mol": 0.87}